Bonds broken and formed, computed (isolated molecules, 298.15 K, bond dissociation enthalpies in kcal/mol, machine-learned potential, ±0.5 kcal/mol):

CC(F)c1ccco1 + ClCl (chlorine) -> FC(Cl)c1ccco1 + CCl (chloromethane)
Broken: C-C in CC(F)c1ccco1 80.0, Cl-Cl in ClCl (chlorine) 57.8
Formed: C-Cl in FC(Cl)c1ccco1 70.5, C-Cl in CCl (chloromethane) 83.6
ΔH = 137.8 - 154.1 = -16.3 kcal/mol

CC(=O)OC1CO1 (acetoxyoxirane) + BrBr (bromine) -> CC(=O)OC1OC1Br + Br (hydrogen bromide)
Broken: C-H in CC(=O)OC1CO1 (acetoxyoxirane) 104.1, Br-Br in BrBr (bromine) 46.0
Formed: C-Br in CC(=O)OC1OC1Br 73.5, H-Br in Br (hydrogen bromide) 87.2
ΔH = 150.1 - 160.7 = -10.6 kcal/mol

OCC=NCCl + N (ammonia) -> NN=CCO + CCl (chloromethane)
Broken: N-C in OCC=NCCl 75.4, N-H in N (ammonia) 107.2
Formed: N-N in NN=CCO 63.9, C-H in CCl (chloromethane) 99.1
ΔH = 182.6 - 163.0 = 19.6 kcal/mol